# Computed bond lengths and angles (isolated molecules, atoms numbered as in the SMILES, hydrogens last)

## O=S(=O)([C@@H]1CCNC1)[C@H]1CC[C@@H]2CCCOCC[C@@H]2C1

{"bond": "O1=S2", "length_angstrom": 1.439}
{"bond": "S2=O3", "length_angstrom": 1.439}
{"bond": "S2-C4", "length_angstrom": 1.794}
{"bond": "C4-C5", "length_angstrom": 1.540}
{"bond": "C5-C6", "length_angstrom": 1.536}
{"bond": "C6-N7", "length_angstrom": 1.464}
{"bond": "N7-C8", "length_angstrom": 1.460}
{"bond": "S2-C9", "length_angstrom": 1.794}
{"bond": "C9-C10", "length_angstrom": 1.530}
{"bond": "C10-C11", "length_angstrom": 1.523}
{"bond": "C11-C12", "length_angstrom": 1.528}
{"bond": "C12-C13", "length_angstrom": 1.532}
{"bond": "C13-C14", "length_angstrom": 1.534}
{"bond": "C14-C15", "length_angstrom": 1.528}
{"bond": "C15-O16", "length_angstrom": 1.414}
{"bond": "O16-C17", "length_angstrom": 1.416}
{"bond": "C17-C18", "length_angstrom": 1.526}
{"bond": "C18-C19", "length_angstrom": 1.536}
{"bond": "C19-C20", "length_angstrom": 1.536}
{"bond": "C8-C4", "length_angstrom": 1.528}
{"bond": "C20-C9", "length_angstrom": 1.523}
{"bond": "C19-C12", "length_angstrom": 1.538}

{"angle": "O1-S2-O3", "value_degrees": 119.5}
{"angle": "O1-S2-C4", "value_degrees": 107.4}
{"angle": "O1-S2-C9", "value_degrees": 108.4}
{"angle": "O3-S2-C4", "value_degrees": 105.1}
{"angle": "O3-S2-C9", "value_degrees": 107.0}
{"angle": "C4-S2-C9", "value_degrees": 109.1}
{"angle": "S2-C4-C5", "value_degrees": 115.1}
{"angle": "S2-C4-C8", "value_degrees": 113.0}
{"angle": "C5-C4-C8", "value_degrees": 104.9}
{"angle": "C4-C5-C6", "value_degrees": 104.3}
{"angle": "C5-C6-N7", "value_degrees": 103.4}
{"angle": "C6-N7-C8", "value_degrees": 104.8}
{"angle": "N7-C8-C4", "value_degrees": 102.1}
{"angle": "S2-C9-C10", "value_degrees": 107.0}

## O=S(=O)([C@@H]1CCNC1)[C@@H]1CSCN1B(O)O

{"bond": "O1=S2", "length_angstrom": 1.439}
{"bond": "S2=O3", "length_angstrom": 1.441}
{"bond": "S2-C4", "length_angstrom": 1.779}
{"bond": "C4-C5", "length_angstrom": 1.545}
{"bond": "C5-C6", "length_angstrom": 1.543}
{"bond": "C6-N7", "length_angstrom": 1.461}
{"bond": "N7-C8", "length_angstrom": 1.455}
{"bond": "S2-C9", "length_angstrom": 1.812}
{"bond": "C9-C10", "length_angstrom": 1.548}
{"bond": "C10-S11", "length_angstrom": 1.813}
{"bond": "S11-C12", "length_angstrom": 1.818}
{"bond": "C12-N13", "length_angstrom": 1.445}
{"bond": "N13-B14", "length_angstrom": 1.424}
{"bond": "B14-O15", "length_angstrom": 1.371}
{"bond": "B14-O16", "length_angstrom": 1.368}
{"bond": "C8-C4", "length_angstrom": 1.547}
{"bond": "N13-C9", "length_angstrom": 1.439}

{"angle": "O1-S2-O3", "value_degrees": 119.1}
{"angle": "O1-S2-C4", "value_degrees": 109.0}
{"angle": "O1-S2-C9", "value_degrees": 107.3}
{"angle": "O3-S2-C4", "value_degrees": 108.3}
{"angle": "O3-S2-C9", "value_degrees": 107.3}
{"angle": "C4-S2-C9", "value_degrees": 104.9}
{"angle": "S2-C4-C5", "value_degrees": 108.4}
{"angle": "S2-C4-C8", "value_degrees": 111.2}
{"angle": "C5-C4-C8", "value_degrees": 104.3}
{"angle": "C4-C5-C6", "value_degrees": 103.7}
{"angle": "C5-C6-N7", "value_degrees": 106.8}
{"angle": "C6-N7-C8", "value_degrees": 103.7}
{"angle": "N7-C8-C4", "value_degrees": 106.4}
{"angle": "S2-C9-C10", "value_degrees": 106.8}

## O=S(=O)([C@@H]1CCNC1)[C@H]1CSCN1B(O)O

{"bond": "O1=S2", "length_angstrom": 1.439}
{"bond": "S2=O3", "length_angstrom": 1.439}
{"bond": "S2-C4", "length_angstrom": 1.776}
{"bond": "C4-C5", "length_angstrom": 1.539}
{"bond": "C5-C6", "length_angstrom": 1.535}
{"bond": "C6-N7", "length_angstrom": 1.463}
{"bond": "N7-C8", "length_angstrom": 1.460}
{"bond": "S2-C9", "length_angstrom": 1.811}
{"bond": "C9-C10", "length_angstrom": 1.551}
{"bond": "C10-S11", "length_angstrom": 1.812}
{"bond": "S11-C12", "length_angstrom": 1.817}
{"bond": "C12-N13", "length_angstrom": 1.448}
{"bond": "N13-B14", "length_angstrom": 1.419}
{"bond": "B14-O15", "length_angstrom": 1.377}
{"bond": "B14-O16", "length_angstrom": 1.371}
{"bond": "C8-C4", "length_angstrom": 1.559}
{"bond": "N13-C9", "length_angstrom": 1.438}

{"angle": "O1-S2-O3", "value_degrees": 119.4}
{"angle": "O1-S2-C4", "value_degrees": 108.7}
{"angle": "O1-S2-C9", "value_degrees": 107.2}
{"angle": "O3-S2-C4", "value_degrees": 107.8}
{"angle": "O3-S2-C9", "value_degrees": 107.7}
{"angle": "C4-S2-C9", "value_degrees": 105.3}
{"angle": "S2-C4-C5", "value_degrees": 113.1}
{"angle": "S2-C4-C8", "value_degrees": 108.4}
{"angle": "C5-C4-C8", "value_degrees": 104.8}
{"angle": "C4-C5-C6", "value_degrees": 103.2}
{"angle": "C5-C6-N7", "value_degrees": 105.9}
{"angle": "C6-N7-C8", "value_degrees": 103.9}
{"angle": "N7-C8-C4", "value_degrees": 106.4}
{"angle": "S2-C9-C10", "value_degrees": 106.5}

## O=S(=O)([C@@H]1CCSC1)[C@@H]1Cc2ncc(CS[C@@H]3CCCCS3)nc21

{"bond": "O1=S2", "length_angstrom": 1.437}
{"bond": "S2=O3", "length_angstrom": 1.435}
{"bond": "S2-C4", "length_angstrom": 1.784}
{"bond": "C4-C5", "length_angstrom": 1.544}
{"bond": "C5-C6", "length_angstrom": 1.528}
{"bond": "C6-S7", "length_angstrom": 1.806}
{"bond": "S7-C8", "length_angstrom": 1.807}
{"bond": "S2-C9", "length_angstrom": 1.804}
{"bond": "C9-C10", "length_angstrom": 1.578}
{"bond": "C10-C11", "length_angstrom": 1.517}
{"bond": "C11:N12", "length_angstrom": 1.321}
{"bond": "N12:C13", "length_angstrom": 1.345}
{"bond": "C13:C14", "length_angstrom": 1.408}
{"bond": "C14-C15", "length_angstrom": 1.495}
{"bond": "C15-S16", "length_angstrom": 1.812}
{"bond": "S16-C17", "length_angstrom": 1.824}
{"bond": "C17-C18", "length_angstrom": 1.527}
{"bond": "C18-C19", "length_angstrom": 1.526}
{"bond": "C19-C20", "length_angstrom": 1.525}
{"bond": "C20-C21", "length_angstrom": 1.521}
{"bond": "C21-S22", "length_angstrom": 1.808}
{"bond": "C14:N23", "length_angstrom": 1.352}
{"bond": "N23:C24", "length_angstrom": 1.319}
{"bond": "C8-C4", "length_angstrom": 1.539}
{"bond": "C24-C9", "length_angstrom": 1.518}
{"bond": "C24:C11", "length_angstrom": 1.382}
{"bond": "S22-C17", "length_angstrom": 1.808}

{"angle": "O1-S2-O3", "value_degrees": 119.9}
{"angle": "O1-S2-C4", "value_degrees": 108.5}
{"angle": "O1-S2-C9", "value_degrees": 108.0}
{"angle": "O3-S2-C4", "value_degrees": 107.5}
{"angle": "O3-S2-C9", "value_degrees": 106.6}
{"angle": "C4-S2-C9", "value_degrees": 105.4}
{"angle": "S2-C4-C5", "value_degrees": 112.8}
{"angle": "S2-C4-C8", "value_degrees": 107.4}
{"angle": "C5-C4-C8", "value_degrees": 109.6}
{"angle": "C4-C5-C6", "value_degrees": 107.9}
{"angle": "C5-C6-S7", "value_degrees": 105.2}
{"angle": "C6-S7-C8", "value_degrees": 89.1}
{"angle": "S7-C8-C4", "value_degrees": 105.2}
{"angle": "S2-C9-C10", "value_degrees": 117.2}

## O=S(=O)([C@@H]1CCSC1)[C@@H]1Cc2ncc(CS[C@H]3CCCCS3)nc21

{"bond": "O1=S2", "length_angstrom": 1.435}
{"bond": "S2=O3", "length_angstrom": 1.435}
{"bond": "S2-C4", "length_angstrom": 1.783}
{"bond": "C4-C5", "length_angstrom": 1.526}
{"bond": "C5-C6", "length_angstrom": 1.523}
{"bond": "C6-S7", "length_angstrom": 1.826}
{"bond": "S7-C8", "length_angstrom": 1.825}
{"bond": "S2-C9", "length_angstrom": 1.790}
{"bond": "C9-C10", "length_angstrom": 1.584}
{"bond": "C10-C11", "length_angstrom": 1.518}
{"bond": "C11:N12", "length_angstrom": 1.319}
{"bond": "N12:C13", "length_angstrom": 1.348}
{"bond": "C13:C14", "length_angstrom": 1.406}
{"bond": "C14-C15", "length_angstrom": 1.496}
{"bond": "C15-S16", "length_angstrom": 1.810}
{"bond": "S16-C17", "length_angstrom": 1.828}
{"bond": "C17-C18", "length_angstrom": 1.527}
{"bond": "C18-C19", "length_angstrom": 1.527}
{"bond": "C19-C20", "length_angstrom": 1.525}
{"bond": "C20-C21", "length_angstrom": 1.521}
{"bond": "C21-S22", "length_angstrom": 1.808}
{"bond": "C14:N23", "length_angstrom": 1.353}
{"bond": "N23:C24", "length_angstrom": 1.316}
{"bond": "C8-C4", "length_angstrom": 1.522}
{"bond": "C24-C9", "length_angstrom": 1.513}
{"bond": "C24:C11", "length_angstrom": 1.382}
{"bond": "S22-C17", "length_angstrom": 1.806}

{"angle": "O1-S2-O3", "value_degrees": 120.1}
{"angle": "O1-S2-C4", "value_degrees": 109.3}
{"angle": "O1-S2-C9", "value_degrees": 107.8}
{"angle": "O3-S2-C4", "value_degrees": 107.2}
{"angle": "O3-S2-C9", "value_degrees": 107.9}
{"angle": "C4-S2-C9", "value_degrees": 103.3}
{"angle": "S2-C4-C5", "value_degrees": 109.9}
{"angle": "S2-C4-C8", "value_degrees": 113.4}
{"angle": "C5-C4-C8", "value_degrees": 106.9}
{"angle": "C4-C5-C6", "value_degrees": 104.8}
{"angle": "C5-C6-S7", "value_degrees": 106.3}
{"angle": "C6-S7-C8", "value_degrees": 94.3}
{"angle": "S7-C8-C4", "value_degrees": 104.8}
{"angle": "S2-C9-C10", "value_degrees": 112.6}

## O=S(=O)([C@@H]1CCSC1)[C@H]1Cc2ncc(CS[C@H]3CCCCS3)nc21

{"bond": "O1=S2", "length_angstrom": 1.438}
{"bond": "S2=O3", "length_angstrom": 1.435}
{"bond": "S2-C4", "length_angstrom": 1.786}
{"bond": "C4-C5", "length_angstrom": 1.531}
{"bond": "C5-C6", "length_angstrom": 1.523}
{"bond": "C6-S7", "length_angstrom": 1.826}
{"bond": "S7-C8", "length_angstrom": 1.822}
{"bond": "S2-C9", "length_angstrom": 1.788}
{"bond": "C9-C10", "length_angstrom": 1.587}
{"bond": "C10-C11", "length_angstrom": 1.515}
{"bond": "C11:N12", "length_angstrom": 1.319}
{"bond": "N12:C13", "length_angstrom": 1.348}
{"bond": "C13:C14", "length_angstrom": 1.406}
{"bond": "C14-C15", "length_angstrom": 1.498}
{"bond": "C15-S16", "length_angstrom": 1.821}
{"bond": "S16-C17", "length_angstrom": 1.801}
{"bond": "C17-C18", "length_angstrom": 1.523}
{"bond": "C18-C19", "length_angstrom": 1.529}
{"bond": "C19-C20", "length_angstrom": 1.526}
{"bond": "C20-C21", "length_angstrom": 1.522}
{"bond": "C21-S22", "length_angstrom": 1.812}
{"bond": "C14:N23", "length_angstrom": 1.349}
{"bond": "N23:C24", "length_angstrom": 1.315}
{"bond": "C8-C4", "length_angstrom": 1.522}
{"bond": "C24-C9", "length_angstrom": 1.514}
{"bond": "C24:C11", "length_angstrom": 1.381}
{"bond": "S22-C17", "length_angstrom": 1.811}

{"angle": "O1-S2-O3", "value_degrees": 119.7}
{"angle": "O1-S2-C4", "value_degrees": 108.5}
{"angle": "O1-S2-C9", "value_degrees": 107.5}
{"angle": "O3-S2-C4", "value_degrees": 107.6}
{"angle": "O3-S2-C9", "value_degrees": 106.6}
{"angle": "C4-S2-C9", "value_degrees": 106.2}
{"angle": "S2-C4-C5", "value_degrees": 108.5}
{"angle": "S2-C4-C8", "value_degrees": 113.7}
{"angle": "C5-C4-C8", "value_degrees": 106.4}
{"angle": "C4-C5-C6", "value_degrees": 105.3}
{"angle": "C5-C6-S7", "value_degrees": 106.5}
{"angle": "C6-S7-C8", "value_degrees": 94.3}
{"angle": "S7-C8-C4", "value_degrees": 105.2}
{"angle": "S2-C9-C10", "value_degrees": 108.7}